Enthalpies of isomers (calculated, gas phase, 298.15 K)

C13H25F3OSSi (±0.013 eV):

isomer	relative enthalpy (eV)
CC[C@H]1CS[C@H](O)C[C@@H](C(F)(F)F)[C@@H]([Si](C)(C)C)C1	0.000
CC[C@H]1CS[C@H](O)C[C@H](C(F)(F)F)[C@H]([Si](C)(C)C)C1	0.007
CC[C@H]1CS[C@H](O)C[C@@H](C(F)(F)F)[C@H]([Si](C)(C)C)C1	0.041
CC[C@H]1CS[C@H](O)C[C@H](C(F)(F)F)[C@@H]([Si](C)(C)C)C1	0.135

C11H19F3O2 (±0.011 eV):

isomer	relative enthalpy (eV)
COCC(C)(C)[C@H]1CCC[C@@H]1OC(F)(F)F	0.000
COCC(C)(C)[C@H]1CCC[C@H]1OC(F)(F)F	0.062

C14H20F3N3O3S (±0.04 eV):

isomer	relative enthalpy (eV)
CC(C)[C@]12CCO[C@H]1N[C@@H](S(=O)(=O)c1nc(C(F)(F)F)c[nH]1)CC2	0.000
O[C@H](c1sccc1OC(F)(F)F)[C@@H]1CNCN[C@@H]2OCCCN[C@H]12	0.992
COc1cnnc(N[C@H](C2CCCCC2)S(C)(=O)=O)c1C(F)(F)F	1.011